Relaxed molecules: computed positions (pm); atoms in no particular order

21
C9H10OS
H 240.1 88.8 203.7
H -428.9 -263.6 -268.0
O 207.9 -73.5 70.1
H -133.5 -380.3 23.8
C -21.5 222.2 25.4
H 363.3 71.5 68.3
H -1.8 51.3 150.7
C -155.8 -284.4 -20.5
C 262.3 54.5 103.4
C -261.1 -277.6 -115.7
C 153.4 42.4 6.8
C -83.1 -177.3 15.8
C 12.6 77.5 45.6
H 29.5 417.3 -32.3
S -109.7 -18.3 -50.4
H -123.0 249.4 51.4
H 164.0 292.1 -48.8
C -350.5 -270.0 -196.7
H 176.1 49.8 -99.0
H -2.4 -186.7 87.1
C 62.0 314.9 -21.2

Bonds of each atom but hydrogen, with their lengths:
O3: C9 143.0, C11 142.9
C5: C13 150.0, H16 108.3, C21 133.2
C8: H4 108.0, C10 142.1, C12 134.4
C9: H1 108.3, O3 143.0, H6 108.3, C11 146.1
C10: C8 142.1, C18 120.9
C11: O3 142.9, C9 146.1, C13 150.2, H19 108.5
C12: C8 134.4, S15 174.3, H20 108.1
C13: C5 150.0, H7 109.3, C11 150.2, S15 182.6
S15: C12 174.3, C13 182.6
C18: H2 106.2, C10 120.9
C21: C5 133.2, H14 108.0, H17 108.1

Double bonds: C5=C21, C8=C12
Triple bond: C10#C18

SMILES: C#C/C=C\S[C@H](C=C)[C@H]1CO1

Atoms in the order of the SMILES: C18, C10, C8, C12, S15, C13, C5, C21, C11, C9, O3


18
C7H8F2O
C 49.8 -168.5 -153.6
H 127.6 12.0 -246.3
H 5.0 175.8 -129.2
C -113.7 51.1 5.5
C 42.0 87.6 193.0
F 112.3 -227.1 -259.2
H -52.8 -111.5 90.4
C 57.0 -19.9 -170.8
C 140.6 38.0 241.4
O -131.7 -83.7 42.1
C -12.7 71.8 -103.8
H -210.9 84.6 -31.4
H -66.6 241.2 98.8
H -50.4 -209.0 -146.3
F 118.5 -207.4 -41.7
H 228.1 -3.8 284.8
C -79.2 137.0 128.4
H -162.6 131.8 198.3

Bonds of each atom but hydrogen, with their lengths:
C1: F6 136.0, C8 149.8, H14 108.3, F15 136.9
C4: O10 140.8, C11 150.3, H12 109.2, C17 153.9
C5: C9 120.5, C17 146.0
F6: C1 136.0
C8: C1 149.8, H2 108.2, C11 133.3
C9: C5 120.5, H16 106.2
O10: C4 140.8, H7 96.6
C11: H3 108.5, C4 150.3, C8 133.3
F15: C1 136.9
C17: C4 153.9, C5 146.0, H13 109.1, H18 108.9

Double bond: C8=C11
Triple bond: C5#C9

SMILES: C#CC[C@H](O)/C=C\C(F)F

Atoms in the order of the SMILES: C9, C5, C17, C4, O10, C11, C8, C1, F15, F6